Computed acidities (isolated molecules, 298.15 K, machine-learned potential, ±2 kJ/mol):

C=CCC(=C=O)C(N)=O:

{"ion_formed": "C=CCC(=C=O)C([NH-])=O", "atom": "N", "deprotonation_enthalpy_kj_per_mol": 1470.0}

OCC1(F)CCC(S)C1:

{"ion_formed": "OCC1(F)CCC([S-])C1", "atom": "S", "deprotonation_enthalpy_kj_per_mol": 1449.6}
{"ion_formed": "[O-]CC1(F)CCC(S)C1", "atom": "O", "deprotonation_enthalpy_kj_per_mol": 1521.3}

CC(=O)CC=C=CCl:

{"ion_formed": "CC(=O)[CH-]C=C=CCl", "atom": "C", "deprotonation_enthalpy_kj_per_mol": 1428.2}
{"ion_formed": "[CH2-]C(=O)CC=C=CCl", "atom": "C", "deprotonation_enthalpy_kj_per_mol": 1497.6}

C#CCC=CCF:

{"ion_formed": "[C-]#CCC=CCF", "atom": "C", "deprotonation_enthalpy_kj_per_mol": 1573.0}

CC(=O)On1cccc1:

{"ion_formed": "[CH2-]C(=O)On1cccc1", "atom": "C", "deprotonation_enthalpy_kj_per_mol": 1497.1}

C=CC(O)C(=O)OC:

{"ion_formed": "C=C[C-](O)C(=O)OC", "atom": "C", "deprotonation_enthalpy_kj_per_mol": 1482.9}
{"ion_formed": "C=CC([O-])C(=O)OC", "atom": "O", "deprotonation_enthalpy_kj_per_mol": 1531.3}